## Calculated bonds broken and formed (isolated molecules, 298.15 K, bond dissociation enthalpies in kJ/mol, machine-learned potential, ±1.8 kJ/mol)

C1=NC1C1CO1 + F -> FC1CO1 + C1=NC1: ΔH 48.2 kJ/mol
  broken: C-C in C1=NC1C1CO1 421.4, F-H in F 570.3
  formed: C-F in FC1CO1 511.6, C-H in C1=NC1 431.9